Isomers, calculated (isolated molecules, 298.15 K, machine-learned potential, ±0.3 kcal/mol)

C10H9NO3:

isomer: ΔH relative to the lowest isomer listed (kcal/mol)
N#Cc1ccc([C@H](O)[C@@H](O)C=O)cc1: 0.7
N#Cc1ccc([C@H](O)[C@H](O)C=O)cc1: 0.0

C14H20N6O3S:

C[C@]1(NN)CS[C@](C)(CCO)c2[nH]c(C(=O)Nc3ncno3)cc21: 0.0
C[C@]1(NN)CS[C@@](C)(CCO)c2[nH]c(C(=O)Nc3ncno3)cc21: 0.9